Conformers of C1CC[C@@H]2C[C@H]3CSCS[C@H]3C[C@@H]2C1, calculated (gas phase, atoms numbered as in the SMILES, hydrogens last, ±0.4 kJ/mol)

conformer	shape	relative energy (kJ/mol)
1	differs in other angles	0.0
2	differs in other angles	8.5
3	differs in other angles	25.4